Deprotonation enthalpies, calculated (gas phase, 298.15 K, ±0.5 kcal/mol)

**NCC1CCN(F)C1**

ion formed	atom	deprotonation enthalpy (kcal/mol)
[NH-]CC1CCN(F)C1	N	385.5

**CS(=O)C=C=COC(F)(F)F**

ion formed	atom	deprotonation enthalpy (kcal/mol)
[CH2-]S(=O)C=C=COC(F)(F)F	C	364.2